**Computed geometry (isolated molecules, Å, at the energy minimum)**

17
C6H9NS
C 0.2245 -0.4431 1.4217
H 1.6121 -0.7792 3.1111
H -2.0735 1.0222 0.2443
N -0.6781 -0.1246 -0.8740
H -0.7158 -0.4933 1.9456
C -1.9984 0.0813 -0.3157
S 2.0005 -0.1911 -0.4147
H -2.2505 -0.7406 0.3507
H 3.5925 -0.5410 1.4022
H -1.2054 0.5959 -2.7452
C -0.3929 0.7036 -2.0306
C 2.5385 -0.4872 1.1931
H -2.7204 0.0959 -1.1285
H 0.5232 0.3675 -2.5120
C 0.3343 -0.2302 0.0697
C 1.4918 -0.5999 2.0538
H -0.2824 1.7639 -1.7715

Structure: 2-dimethylaminothiophene, CN(C)c1cccs1

51
C18H28N2O2S
C -0.5520 -2.6735 0.6460
C 0.5791 -2.0862 1.4837
C -2.1705 -1.6307 -2.6030
H 3.3190 2.9791 3.3989
H -2.9201 1.9195 -2.4252
H 1.1327 -3.8433 -1.3667
C 0.6344 2.0777 0.5741
H -1.0705 -0.8270 -0.3099
H -0.6620 4.8390 -0.8707
C 0.9582 3.9838 1.9932
O 0.7810 0.7047 0.4171
C 1.1294 2.6161 1.7722
H 0.2706 -1.1140 1.8674
H -1.3390 -1.6901 -3.3002
N -1.9116 -2.4186 -1.4064
H 1.9054 2.8814 4.4605
H 2.5696 -1.4065 -1.2739
C -0.8053 -1.8535 -0.6188
C -2.4098 2.2735 -1.5315
H -3.0585 -3.2255 0.1656
H 2.0216 0.8976 2.3153
H -3.4134 -1.5203 -0.1834
C -0.1767 4.2231 -0.1273
S -0.6378 2.1294 -1.8605
H 1.3342 4.4343 2.8995
H -2.6855 3.3088 -1.3491
H -0.3262 -3.7047 0.3619
H 2.9759 1.4962 4.3095
H -3.9514 -2.8027 -1.2842
C -3.1400 -2.4909 -0.6297
C 1.8646 -1.9481 0.6783
H -2.3524 -0.5693 -2.3743
C 0.3067 4.7717 1.0489
C 1.6466 0.2755 -0.5537
H -3.0504 -2.0303 -3.1037
H -0.0009 -3.5094 -2.6625
H 0.3030 -1.0439 -2.2708
H 2.2528 -2.9456 0.4618
N 1.7160 1.7751 2.6964
C 1.6831 -1.2293 -0.6639
O 2.2958 1.0294 -1.2224
C 2.5251 2.3194 3.7626
C 0.4760 -1.7649 -1.4700
H -1.4499 -2.7034 1.2596
H 0.1909 5.8301 1.2351
H 1.6821 -2.9699 -2.7943
H 2.6385 -1.4446 1.2638
C 0.8431 -3.1021 -2.1109
C -0.0209 2.8549 -0.3687
H 0.7637 -2.7272 2.3473
H -2.6943 1.6550 -0.6831

Structure: CNc1cccc(SC)c1OC(=O)[C@H]1CCC[C@H](N(C)C)[C@@H]1C

51
C18H28N2O2S
C -3.4640 3.1536 -2.3837
H 2.4848 -0.1291 3.7801
H -3.7546 3.6947 -1.4842
H 1.8567 2.3856 0.7560
N -0.1943 -3.1120 -0.0643
H 0.0259 2.4030 -2.5208
C 3.5157 -3.0200 1.8796
H 4.0038 0.8020 3.7949
H 1.1544 -5.2387 0.8839
C -1.6051 2.2530 -1.1161
H -0.6541 -2.2191 -0.0779
C -2.3519 1.2164 -3.2083
H -2.9039 3.8400 -3.0356
H 4.0526 -0.9582 4.0087
C 2.9042 -1.8316 1.4697
H -1.8145 0.3092 -2.9385
H -0.6210 0.3416 -1.1795
H 0.1581 4.0532 0.0400
C -0.0259 1.3411 0.6067
C -1.1037 0.9756 -0.4295
H -2.0154 -4.0083 -0.4494
H -3.2602 0.9232 -3.7339
C 2.8737 -4.2299 1.6726
H 4.4887 -2.9783 2.3475
C -1.0647 -4.2637 0.0099
C 1.6649 -1.8945 0.8491
H -0.8138 3.9222 -2.2412
H -1.7296 1.7904 -3.9095
H -2.0312 2.8861 -0.3271
C 1.1273 2.1338 -0.0148
H 1.6401 1.4990 -0.7407
H 1.4291 3.9293 -1.1635
H -0.6409 -5.1004 -0.5447
C -0.4420 3.0217 -1.7498
H -2.9735 -0.1150 -0.5206
C -2.2504 0.2122 0.2221
C 3.5377 -0.1397 3.5126
C 1.0105 -3.1127 0.6093
C 0.5003 0.1055 1.2898
C 0.6036 3.3851 -0.7032
H -1.8939 -0.6569 0.7790
H -1.2463 -4.5894 1.0390
S 3.7100 -0.2751 1.7174
O 1.0357 -0.7520 0.3691
H -2.7742 0.8541 0.9330
H -0.4889 1.9361 1.3985
N -2.7213 1.9629 -2.0197
H 3.3440 -5.1487 1.9933
H -4.3700 2.8608 -2.9138
C 1.6336 -4.2845 1.0436
O 0.4540 -0.1332 2.4645

Structure: CNc1cccc(SC)c1OC(=O)[C@H]1CCC[C@@H](N(C)C)[C@@H]1C

29
C11H13NO4
H -0.8317 3.7485 0.9874
N -1.3199 1.8389 0.1623
O 1.4765 -2.3971 -1.5861
H 0.7604 2.5059 1.7287
C -2.4100 1.6097 1.1178
H 1.7536 -3.5002 -3.2489
H -2.1401 1.9610 2.1192
H 2.3054 -4.2975 -1.7472
C 1.9180 0.7090 1.6443
H 2.8456 -1.2136 1.3803
H -3.2961 2.1435 0.7790
C -1.1419 -0.8699 -0.9441
H 2.6876 1.0873 2.3017
C 1.2204 -2.4341 -0.2753
H -0.1907 3.4090 -0.6352
C 1.0227 -1.0554 0.2778
H -1.8022 0.8756 -1.1680
C 0.8319 1.5095 1.3185
C 1.5315 -3.6879 -2.2051
C -0.0851 -0.2658 -0.0525
O -1.9622 -0.0218 -1.5595
O -1.2301 -2.0610 -1.0955
H 0.5674 -4.1785 -2.0977
H -2.6387 0.5478 1.1660
C -1.0399 3.2643 0.0276
C 2.0095 -0.5763 1.1308
C -0.1713 1.0316 0.4794
O 1.2429 -3.4272 0.4024
H -1.9137 3.7447 -0.4082

Structure: COC(=O)c1cccc(N(C)C)c1C(=O)O